# Electron affinities of radicals (computed, isolated molecules, 298.15 K, machine-learned potential, ±2 kJ/mol)

radical: anion, electron affinity (kJ/mol)
- [O]C(=O)c1cccc(OCS)c1: O=C([O-])c1cccc(OCS)c1, 365
- O=C(O)c1cccc(OC[S])c1: O=C(O)c1cccc(OC[S-])c1, 261